## Conformers, computed (gas phase, atoms numbered as in the SMILES, hydrogens last, ±0.4 kJ/mol)

### CC(=O)C[C@H](Cl)CNC(C)=O

conformer	shape	ΔE (kJ/mol)
1	C1-C2-C4-C5 -161°; C2-C4-C5-Cl6 -170°; C4-C5-C7-N8 61°; C5-C7-N8-C9 -92°; C7-N8-C9-C10 -180°	0.0
2	C1-C2-C4-C5 -161°; C2-C4-C5-Cl6 -170°; C4-C5-C7-N8 61°; C5-C7-N8-C9 -91°; C7-N8-C9-C10 178°	0.2
3	C1-C2-C4-C5 -106°; C2-C4-C5-Cl6 70°; C4-C5-C7-N8 -51°; C5-C7-N8-C9 -79°; C7-N8-C9-C10 -180°	9.0
4	C1-C2-C4-C5 159°; C2-C4-C5-Cl6 -73°; C4-C5-C7-N8 58°; C5-C7-N8-C9 -96°; C7-N8-C9-C10 -180°	9.5
5	C1-C2-C4-C5 152°; C2-C4-C5-Cl6 -73°; C4-C5-C7-N8 -67°; C5-C7-N8-C9 98°; C7-N8-C9-C10 177°	14.3

### COC(=O)n1ccc(C=O)c1

conformer	shape	ΔE (kJ/mol)
1	C1-O2-C3-O4 0°; O2-C3-N5-C6 0°; C7-C8-C9-O10 0°	0.0
2	C1-O2-C3-O4 0°; O2-C3-N5-C6 -180°; C7-C8-C9-O10 -1°	0.4
3	C1-O2-C3-O4 0°; O2-C3-N5-C6 -179°; C7-C8-C9-O10 -179°	3.9
4	C1-O2-C3-O4 0°; O2-C3-N5-C6 0°; C7-C8-C9-O10 180°	5.2

### OCc1cnc(C2CC2)nc1

conformer	shape	ΔE (kJ/mol)
1	H12-O1-C2-C3 55°; O1-C2-C3-C4 67°; N5-C6-C7-C8 35°	0.0
2	H12-O1-C2-C3 57°; O1-C2-C3-C4 -118°; N5-C6-C7-C8 -35°	0.2
3	H12-O1-C2-C3 -59°; O1-C2-C3-C4 125°; N5-C6-C7-C8 -53°	21.2
4	H12-O1-C2-C3 176°; O1-C2-C3-C4 162°; N5-C6-C7-C8 -55°	24.1

### NC(=O)[C@]1(C=O)SCO[C@@H](NC(=O)c2ccns2)[C@H]1Cl

conformer	shape	ΔE (kJ/mol)
1	H21-N1-C2-O3 180°; N1-C2-C4-C5 91°; C2-C4-C5-O6 -106°; O9-C10-N11-C12 -85°; C10-N11-C12-O13 -8°; C2 on C4 axial; C5 on C4 equatorial; N11 on C10 equatorial; Cl20 on C19 axial	0.0
2	H21-N1-C2-O3 -7°; N1-C2-C4-C5 -128°; C2-C4-C5-O6 153°; O9-C10-N11-C12 -96°; C10-N11-C12-O13 4°; C2 on C4 equatorial; C5 on C4 axial; N11 on C10 axial; Cl20 on C19 equatorial; hydrogen bond N11-H···O6 1.86 Å	7.5
3	H21-N1-C2-O3 1°; N1-C2-C4-C5 88°; C2-C4-C5-O6 -105°; O9-C10-N11-C12 -84°; C10-N11-C12-O13 -179°; C2 on C4 axial; C5 on C4 equatorial; N11 on C10 equatorial; Cl20 on C19 axial	11.1
4	H21-N1-C2-O3 178°; N1-C2-C4-C5 83°; C2-C4-C5-O6 4°; O9-C10-N11-C12 -85°; C10-N11-C12-O13 152°; C2 on C4 axial; C5 on C4 equatorial; N11 on C10 equatorial; Cl20 on C19 axial	19.9

### C=C(C)CC(=O)O[C@H](C)CCC(C)=O

conformer	shape	ΔE (kJ/mol)
1	C1-C2-C4-C5 125°; C2-C4-C5-O6 120°; C4-C5-O7-C8 -179°; C5-O7-C8-C9 -83°; O7-C8-C10-C11 49°	0.0
2	C1-C2-C4-C5 116°; C2-C4-C5-O6 -16°; C4-C5-O7-C8 -174°; C5-O7-C8-C9 -92°; O7-C8-C10-C11 -51°	2.2
3	C1-C2-C4-C5 116°; C2-C4-C5-O6 -74°; C4-C5-O7-C8 -179°; C5-O7-C8-C9 -82°; O7-C8-C10-C11 -61°	2.7
4	C1-C2-C4-C5 -115°; C2-C4-C5-O6 4°; C4-C5-O7-C8 -178°; C5-O7-C8-C9 -155°; O7-C8-C10-C11 58°	3.3
5	C1-C2-C4-C5 -115°; C2-C4-C5-O6 6°; C4-C5-O7-C8 -178°; C5-O7-C8-C9 -82°; O7-C8-C10-C11 -176°	3.4

### COC(Cc1ccc(Cl)cc1)(OC)OC(F)(F)F

conformer	shape	ΔE (kJ/mol)
1	C1-O2-C3-C4 -58°; O2-C3-C4-C5 -167°; C3-C4-C5-C6 -83°; O2-C3-O12-C13 58°; O2-C3-O14-C15 38°	0.0
2	C1-O2-C3-C4 173°; O2-C3-C4-C5 -72°; C3-C4-C5-C6 64°; O2-C3-O12-C13 180°; O2-C3-O14-C15 -72°	0.1
3	C1-O2-C3-C4 -177°; O2-C3-C4-C5 72°; C3-C4-C5-C6 105°; O2-C3-O12-C13 65°; O2-C3-O14-C15 160°	0.4
4	C1-O2-C3-C4 -69°; O2-C3-C4-C5 -60°; C3-C4-C5-C6 -94°; O2-C3-O12-C13 59°; O2-C3-O14-C15 2°	4.3
5	C1-O2-C3-C4 74°; O2-C3-C4-C5 -65°; C3-C4-C5-C6 111°; O2-C3-O12-C13 -55°; O2-C3-O14-C15 -31°	5.9